Reaction enthalpies from bond strengths, computed (isolated molecules, 298.15 K, bond dissociation enthalpies in kJ/mol, ±3 kJ/mol)

CCCNS(=O)(=O)c1cccc(CC)c1 + hydrogen chloride, Cl → CCc1cccc(S(=O)(=O)NCCCCl)c1 + hydrogen, [H][H]; broken C-H in CCCNS(=O)(=O)c1cccc(CC)c1 425.3, Cl-H in hydrogen chloride, Cl 431.1; formed C-Cl in CCc1cccc(S(=O)(=O)NCCCCl)c1 359.9, H-H in hydrogen, [H][H] 435.4; ΔH 856.4 - 795.3 = 61.1 kJ/mol